# Reaction thermochemistry, computed (isolated molecules, 298.15 K, ±0.02 eV)

| reaction | type | ΔH (eV) |
| --- | --- | --- |
| CC(=O)CN=CCCl + water, O -> CC(=O)CN=CCO + hydrogen chloride, Cl | exchange of chlorine for hydroxyl | 0.119 |
| CC(=O)CN=CCCl + methane, C -> CC=NCC(C)=O + chloromethane, CCl | exchange of groups with methane | 0.071 |
| CC(=O)CN=CCF + hydroxylamine, NO -> CC(CN=CCF)=NO + water, O | oxime formation | -0.495 |
| CC(=O)CN=CCF + hydrogen, [H][H] -> CC(=O)CNCCF | hydrogenation of the C=N bond | -1.067 |